**Bond strengths of COC(=O)CC=NCC#N, computed (isolated molecules, 298.15 K, ±2 kJ/mol)**

| bond | radicals formed | bond dissociation enthalpy (kJ/mol) |
| --- | --- | --- |
| C-N | COC(=O)CC=[N] + [CH2]C#N | 275 |
| C-C | CO[C]=O + [CH2]C=NCC#N | 344 |
| C-H | COC(=O)CC=N[CH]C#N + [H] (hydrogen atom) | 349 |
| C-H | COC(=O)[CH]C=NCC#N + [H] (hydrogen atom) | 364 |
| C-C | [CH2]C(=O)OC + [CH]=NCC#N | 366 |
| C-O | [CH3] (methyl radical) + N#CCN=CCC([O])=O | 375 |
| C-H | COC(=O)C[C]=NCC#N + [H] (hydrogen atom) | 417 |
| C-H | [CH2]OC(=O)CC=NCC#N + [H] (hydrogen atom) | 418 |
| C-O | C[O] (methoxy radical) + N#CCN=CC[C]=O | 423 |
| C-C | [CH2]N=CCC(=O)OC + [C]#N | 442 |